Conformers, computed (isolated molecules, atoms numbered as in the SMILES, hydrogens last, from a machine-learned potential, ±0.4 kJ/mol)

**CS[C@@H]1CC[C@H](CN)C1=O**

conformer: shape | ΔE (kJ/mol)
1: C1-S2-C3-C4 180°; C5-C6-C7-N8 168°; C6-C7-N8-H22 60°; hydrogen bond N8-H···O10 2.30 Å | 0.0
2: C1-S2-C3-C4 179°; C5-C6-C7-N8 -63°; C6-C7-N8-H22 56° | 0.9
3: C1-S2-C3-C4 179°; C5-C6-C7-N8 67°; C6-C7-N8-H22 174° | 2.3
4: C1-S2-C3-C4 -169°; C5-C6-C7-N8 -56°; C6-C7-N8-H22 170° | 9.7
5: C1-S2-C3-C4 -170°; C5-C6-C7-N8 66°; C6-C7-N8-H22 70° | 12.1

**C(=N/[C@@H]1CNC[C@@H]2SCC[C@@H]21)/c1ccccc1C[C@@H]1CCNC1**

1: C1-N2-C3-C4 -130°; N2-C1-C12-C13 62°; C16-C17-C18-C19 -108°; C17-C18-C19-C20 172°; N2 on C3 equatorial; S8 on C7 equatorial; C10 on C11 axial | 0.0
2: C1-N2-C3-C4 -136°; N2-C1-C12-C13 61°; C16-C17-C18-C19 -105°; C17-C18-C19-C20 173°; N2 on C3 equatorial; S8 on C7 equatorial; C10 on C11 axial | 0.1
3: C1-N2-C3-C4 -128°; N2-C1-C12-C13 -56°; C16-C17-C18-C19 79°; C17-C18-C19-C20 -178°; N2 on C3 equatorial; S8 on C7 equatorial; C10 on C11 axial | 4.6
4: C1-N2-C3-C4 -141°; N2-C1-C12-C13 -108°; C16-C17-C18-C19 -76°; C17-C18-C19-C20 -66°; N2 on C3 equatorial; S8 on C7 equatorial; C10 on C11 axial | 7.9

**C(=N/[C@@H]1CNC[C@@H]2SCC[C@@H]21)/c1ccccc1C[C@H]1CCNC1**

1: C1-N2-C3-C4 -123°; N2-C1-C12-C13 61°; C16-C17-C18-C19 -107°; C17-C18-C19-C20 58°; N2 on C3 equatorial; S8 on C7 equatorial; C10 on C11 axial | 0.0
2: C1-N2-C3-C4 -148°; N2-C1-C12-C13 83°; C16-C17-C18-C19 75°; C17-C18-C19-C20 67°; N2 on C3 equatorial; S8 on C7 equatorial; C10 on C11 axial | 7.5
3: C1-N2-C3-C4 -132°; N2-C1-C12-C13 68°; C16-C17-C18-C19 5°; C17-C18-C19-C20 69°; N2 on C3 equatorial; S8 on C7 equatorial; C10 on C11 axial | 10.9
4: C1-N2-C3-C4 -126°; N2-C1-C12-C13 -57°; C16-C17-C18-C19 -3°; C17-C18-C19-C20 174°; N2 on C3 equatorial; S8 on C7 equatorial; C10 on C11 axial | 11.1